Computed isomers (gas phase, 298.15 K):

C15H21F3N2O2 (±0.3 kcal/mol):

| isomer | relative enthalpy (kcal/mol) |
| --- | --- |
| C[C@H]1N[C@@]2(C)CCCC[C@H]2C[C@]1(C#N)CC(=O)OC(F)(F)F | 0.0 |
| C[C@H]1N[C@]2(C)CCCC[C@H]2C[C@]1(C#N)CC(=O)OC(F)(F)F | 3.2 |
| C[C@H]1N[C@]2(C)CCCC[C@H]2C[C@@]1(C#N)CC(=O)OC(F)(F)F | 3.7 |
| C[C@H]1N[C@]2(C)CCCC[C@@H]2C[C@@]1(C#N)CC(=O)OC(F)(F)F | 5.7 |

C7H10O4 (±0.2 kcal/mol):

| isomer | relative enthalpy (kcal/mol) |
| --- | --- |
| CC(=O)CO/C=C/CC(=O)O | 0.0 |
| CC(=O)CO/C=C\CC(=O)O | 0.7 |

C8H10O3 (±0.5 kcal/mol):

| isomer | relative enthalpy (kcal/mol) |
| --- | --- |
| CC(=O)O[C@H](C)c1ccco1 | 0.0 |
| C=C(/C=C/CC(=O)O)C(C)=O | 5.1 |
| C=C(/C=C/C(=O)OC)C(C)=O | 14.2 |
| CC(=O)CC#CCCC(=O)O | 17.8 |
| CC(=O)CCC#CCC(=O)O | 19.0 |
| C=CCC(=O)O[C@H](C=C)C=O | 27.4 |
| C#C[C@H](CC(C)=O)OC(C)=O | 29.3 |
| COC(=O)CC#CCC(C)=O | 30.0 |
| CC#C[C@H](CC=O)OC(C)=O | 32.2 |
| C#CC[C@H](C=C)OC(=O)CO | 47.6 |
| C#C[C@H](C=C)OC(=O)CCO | 49.8 |
| C#C[C@H](C[C@@H]1CO1)OC(C)=O | 58.1 |

C21H24N2 (±1 kcal/mol):

| isomer | relative enthalpy (kcal/mol) |
| --- | --- |
| Cc1cccc(/N=N/[C@H]2CCCc3ccc4c(c32)CCCC4)c1 | 0.0 |
| C(=C\c1cccc2c1CCCCNC2)/c1cnc2c(c1)CCC2 | 0.6 |
| CN(C)/C(=N/[C@H]1C[C@H]2C[C@H]21)c1cccc(Cc2ccccc2)c1 | 37.8 |

C8H14O (±0.4 kcal/mol):

| isomer | relative enthalpy (kcal/mol) |
| --- | --- |
| CC(=O)/C(C)=C/C(C)C | 0.0 |
| CC/C(C)=C\CC(C)=O | 3.4 |
| C=C(C)/C(C)=C/CCO | 17.2 |
| C/C(=C/C1CC1)CCO | 27.2 |
| C/C(=C\C1CCC1)CO | 27.4 |
| C=CC/C(C)=C\COC | 34.1 |

C14H24O3S2 (±0.3 kcal/mol):

| isomer | relative enthalpy (kcal/mol) |
| --- | --- |
| CS[C@H]1SC[C@H](C(=O)O)[C@]2(O)CCC[C@]12C(C)(C)C | 0.0 |
| CS[C@H]1SC[C@@H](C(=O)O)[C@]2(O)CCC[C@]12C(C)(C)C | 1.3 |
| CS[C@H]1SC[C@H](C(=O)O)[C@@]2(O)CCC[C@]12C(C)(C)C | 3.0 |
| CS[C@H]1SC[C@H](C(=O)O)[C@]2(O)CCC[C@@]12C(C)(C)C | 9.5 |

C13H17NO2 (±0.7 kcal/mol):

| isomer | relative enthalpy (kcal/mol) |
| --- | --- |
| O=C(O)[C@H]1CCN[C@H](Cc2ccccc2)C1 | 0.0 |
| O=C(O)c1cccc(NCC2CCCC2)c1 | 2.4 |
| CC(C)(C)[C@H]1C(=O)OC[C@@H]1c1ccncc1 | 8.5 |
| O=C1C[C@H](CO)CCN1Cc1ccccc1 | 9.2 |
| CN(C)[C@H]1C[C@H](Cc2ccccc2)OC1=O | 18.8 |
| O=C(NCCc1ccccc1)OCC1CC1 | 21.7 |
| CC(C)(C)CC(=O)/N=C/Oc1ccccc1 | 22.1 |
| C=C[C@H](CN)OC(=O)Cc1ccc(C)cc1 | 22.4 |
| CC(=O)OC/C=C/c1cccc(N(C)C)c1 | 30.4 |
| Nc1ccc([C@H](O)C(=O)CC2CCC2)cc1 | 31.9 |
| C=CCC/C(=N\COc1ccccc1)OC | 51.9 |
| C=CO[C@H](/C=C/c1ccc(N)cc1)COC | 60.8 |

C8H15ClN6O2 (±0.3 kcal/mol):

| isomer | relative enthalpy (kcal/mol) |
| --- | --- |
| CC(C)(C)N[C@H](Cl)[C@@H](N)n1ncc([N+](=O)[O-])n1 | 0.0 |
| CC(C)(C)N[C@H](Cl)[C@H](N)n1ncc([N+](=O)[O-])n1 | 1.1 |